Enthalpies of isomers, calculated (isolated molecules, 298.15 K)

**C14H22O (±3 kJ/mol)**

{"isomer": "CC(C)(C)C[C@H](CO)Cc1ccccc1", "delta_h_relative_to_the_lowest_isomer_listed_kj_per_mol": 5}
{"isomer": "Cc1ccc(C[C@H](CO)C(C)(C)C)cc1", "delta_h_relative_to_the_lowest_isomer_listed_kj_per_mol": 0}

**C10H9NO3 (±1 kJ/mol)**

{"isomer": "O=[N+]([O-])/C=C/C=C\\C=C/c1ccco1", "delta_h_relative_to_the_lowest_isomer_listed_kj_per_mol": 15}
{"isomer": "O=[N+]([O-])/C=C/C=C/C=C\\c1ccco1", "delta_h_relative_to_the_lowest_isomer_listed_kj_per_mol": 7}
{"isomer": "O=[N+]([O-])/C=C/C=C\\C=C\\c1ccco1", "delta_h_relative_to_the_lowest_isomer_listed_kj_per_mol": 7}
{"isomer": "O=[N+]([O-])/C=C/C=C/C=C/c1ccco1", "delta_h_relative_to_the_lowest_isomer_listed_kj_per_mol": 0}

**C19H34N2O2 (±4 kJ/mol)**

{"isomer": "CO[C@]1(CNC2CCCC2)C[C@H]2CO[C@H]2C[C@H]1CC[C@H]1CCN1", "delta_h_relative_to_the_lowest_isomer_listed_kj_per_mol": 144}
{"isomer": "C1CNCC[C@]23CCC[C@H]2N(CCC[C@H]2CCOC2)CO[C@H]3C1", "delta_h_relative_to_the_lowest_isomer_listed_kj_per_mol": 0}

**C9H9FN2O (±1 kJ/mol)**

{"isomer": "O=C(CCF)/N=C\\c1ccncc1", "delta_h_relative_to_the_lowest_isomer_listed_kj_per_mol": 11}
{"isomer": "O=C(CCF)/N=C/c1ccncc1", "delta_h_relative_to_the_lowest_isomer_listed_kj_per_mol": 0}